Electron affinities of radicals (calculated, gas phase, 298.15 K, machine-learned potential, ±0.03 eV)

radical,anion,electron affinity (eV)
C[N]S(=O)(=O)CCO,C[N-]S(=O)(=O)CCO,3.227
CNS(=O)(=O)[CH]CO,CNS(=O)(=O)[CH-]CO,2.420
[N-]=[N+]=NC=CC[S],[N-]=[N+]=NC=CC[S-],2.368
[C]#CN1CCN(Cl)CC1,[C-]#CN1CCN(Cl)CC1,2.271
CCc1ccc2c(c1)[N]C=C2C,CCc1ccc2c(C)c[n-]c2c1,2.246
[CH2]C(=O)CCC(O)C(O)Cc1ccccc1,[CH2-]C(=O)CCC(O)C(O)Cc1ccccc1,2.651
CC(=O)[CH]CC(O)C(O)Cc1ccccc1,CC(=O)[CH-]CC(O)C(O)Cc1ccccc1,2.548
CC(=O)CCC([O])C(O)Cc1ccccc1,CC(=O)CCC([O-])C(O)Cc1ccccc1,2.831
CC(=O)CCC(O)C([O])Cc1ccccc1,CC(=O)CCC(O)C([O-])Cc1ccccc1,2.860
[NH]C(=O)c1ccc2c(-c3ccccc3)c[nH]c2c1,[NH-]C(=O)c1ccc2c(-c3ccccc3)c[nH]c2c1,3.018
NC(=O)c1ccc2c(c1)[N]C=C2c1ccccc1,NC(=O)c1ccc2c(-c3ccccc3)c[n-]c2c1,2.871
CSC[N]c1ccccc1,CSC[N-]c1ccccc1,1.970
[NH]CCSCN,[NH-]CCSCN,1.399
[C]#CCC(=O)c1cccc(C(=O)OC)c1,[C-]#CCC(=O)c1cccc(C(=O)OC)c1,3.426
C#C[CH]C(=O)c1cccc(C(=O)OC)c1,C#C[CH-]C(=O)c1cccc(C(=O)OC)c1,2.474
[CH2]C(=O)CC(C)CCl,[CH2-]C(=O)CC(C)CCl,2.176
CC(=O)[CH]C(C)CCl,CC(=O)[CH-]C(C)CCl,2.146
[CH2]S(=O)(=O)C1CC(C(F)(F)F)OC1=O,[CH2-]S(=O)(=O)C1CC(C(F)(F)F)OC1=O,2.961
CS(=O)(=O)[C]1CC(C(F)(F)F)OC1=O,CS(=O)(=O)[C-]1CC(C(F)(F)F)OC1=O,3.385